# Computed geometry and vibrations (isolated molecules, Å, at the energy minimum)

## NS(=O)(=O)[C@H]1CCC[C@@H]1CNc1cnon1, C8H14N4O3S

Frequencies (harmonic, cm-1): 30, 56, 58, 68, 103, 134, 166, 185, 195, 202, 263, 273, 335, 346, 373, 388, 422, 447, 507, 515, 560, 570, 603, 627, 653, 710, 738, 790, 854, 866, 882, 894, 895, 918, 926, 933, 954, 998, 1012, 1041, 1069, 1083, 1090, 1112, 1127, 1137, 1168, 1184, 1209, 1226, 1240, 1271, 1274, 1302, 1306, 1334, 1355, 1360, 1372, 1385, 1404, 1436, 1492, 1493, 1498, 1513, 1528, 1584, 1593, 1652, 3011, 3032, 3038, 3056, 3057, 3066, 3090, 3111, 3116, 3126, 3269, 3539, 3580, 3652
Zero-point energy: 634.2 kJ/mol
Entropy at 298.15 K (vibrations below 60 cm^-1 counted as 60): 521.1 J/(mol K)
Rotational constants (GHz): 0.907, 0.261, 0.218

30
C8H14N4O3S
N -2.016 2.784 -0.023
S -0.527 2.173 -0.350
O -0.066 2.787 -1.556
O 0.256 2.252 0.852
C -0.848 0.455 -0.666
C -1.642 0.250 -1.965
C -0.581 -0.106 -3.004
C 0.384 -0.984 -2.214
C 0.503 -0.289 -0.850
C 0.799 -1.260 0.277
N 0.821 -0.575 1.555
C 1.207 -1.260 2.665
C 1.457 -0.741 3.972
N 1.752 -1.726 4.764
O 1.696 -2.855 4.007
N 1.362 -2.559 2.693
H -2.103 3.049 0.947
H -2.244 3.538 -0.655
H -1.379 0.108 0.221
H -2.320 -0.592 -1.819
H -2.247 1.115 -2.232
H -0.076 0.800 -3.337
H -0.999 -0.608 -3.875
H 1.352 -1.109 -2.694
H -0.051 -1.978 -2.076
H 1.314 0.443 -0.900
H 0.030 -2.037 0.309
H 1.750 -1.767 0.087
H 0.987 0.419 1.544
H 1.430 0.274 4.325

## NS(=O)(=O)[C@H]1CCC[C@H]1Cl, C5H10ClNO2S

Frequencies (harmonic, cm-1): 62, 91, 133, 145, 208, 232, 292, 308, 356, 411, 471, 488, 556, 586, 636, 638, 724, 788, 827, 879, 903, 937, 966, 992, 1029, 1056, 1092, 1138, 1157, 1187, 1215, 1243, 1271, 1282, 1305, 1317, 1333, 1344, 1362, 1418, 1489, 1496, 1518, 1593, 3042, 3053, 3072, 3083, 3119, 3131, 3142, 3156, 3536, 3659
Zero-point energy: 421.5 kJ/mol
Entropy at 298.15 K (vibrations below 60 cm^-1 counted as 60): 416.2 J/(mol K)
Rotational constants (GHz): 1.591, 0.830, 0.690

20
C5H10ClNO2S
N -2.594 0.895 -0.033
S -1.579 0.689 -1.285
O -2.089 -0.387 -2.067
O -1.364 1.989 -1.832
C 0.009 0.147 -0.680
C 0.646 0.981 0.435
C 1.702 0.037 1.064
C 1.559 -1.308 0.328
C 0.140 -1.298 -0.220
Cl -1.004 -1.695 1.117
H -2.751 0.057 0.508
H -2.395 1.716 0.518
H 0.614 0.224 -1.589
H 1.070 1.900 0.041
H -0.105 1.251 1.175
H 1.505 -0.090 2.126
H 2.709 0.434 0.964
H 2.239 -1.352 -0.525
H 1.753 -2.173 0.958
H -0.065 -2.019 -1.003

## NS(=O)(=O)[C@H]1CCC[C@@H]1Oc1cccnc1, C10H14N2O3S

Frequencies (harmonic, cm-1): 35, 52, 70, 75, 122, 160, 187, 194, 221, 244, 281, 295, 363, 382, 420, 424, 461, 512, 521, 572, 581, 603, 628, 637, 701, 723, 810, 816, 830, 874, 889, 911, 929, 930, 937, 950, 960, 998, 1010, 1034, 1058, 1070, 1078, 1088, 1117, 1152, 1182, 1183, 1210, 1216, 1228, 1256, 1262, 1307, 1311, 1317, 1349, 1357, 1366, 1373, 1392, 1399, 1468, 1484, 1492, 1509, 1512, 1592, 1626, 1634, 3067, 3072, 3074, 3076, 3098, 3120, 3132, 3138, 3174, 3182, 3202, 3217, 3541, 3655
Zero-point energy: 638.1 kJ/mol
Entropy at 298.15 K (vibrations below 60 cm^-1 counted as 60): 504.0 J/(mol K)
Rotational constants (GHz): 0.842, 0.333, 0.267

30
C10H14N2O3S
N -3.397 0.704 0.689
S -2.146 1.165 -0.271
O -1.490 2.269 0.361
O -2.644 1.273 -1.607
C -1.051 -0.233 -0.194
C -1.714 -1.524 -0.721
C -0.784 -2.036 -1.830
C -0.127 -0.765 -2.361
C 0.180 0.019 -1.099
O 1.326 -0.598 -0.519
C 1.924 0.005 0.546
C 1.561 1.225 1.100
C 2.308 1.684 2.183
C 3.363 0.926 2.661
N 3.713 -0.253 2.128
C 3.003 -0.694 1.098
H -3.453 1.273 1.521
H -4.265 0.673 0.175
H -0.748 -0.298 0.850
H -2.692 -1.291 -1.141
H -1.861 -2.243 0.080
H -1.326 -2.586 -2.596
H -0.023 -2.695 -1.413
H -0.836 -0.191 -2.958
H 0.774 -0.939 -2.945
H 0.376 1.077 -1.279
H 0.728 1.804 0.729
H 2.062 2.628 2.648
H 3.954 1.265 3.500
H 3.284 -1.646 0.666

## NS(=O)(=O)[C@H]1CCC[C@H]1S(=O)(=O)N[C@H]1C[C@@H]2CCCC[C@@H]2C1, C14H26N2O4S2

Frequencies (harmonic, cm-1): 17, 32, 39, 49, 86, 104, 120, 141, 163, 169, 188, 192, 206, 256, 258, 262, 276, 294, 312, 331, 347, 366, 380, 419, 426, 433, 469, 485, 508, 532, 553, 574, 580, 596, 608, 639, 662, 675, 705, 746, 782, 820, 833, 856, 868, 869, 877, 907, 914, 920, 926, 931, 936, 943, 977, 980, 992, 1020, 1042, 1052, 1052, 1059, 1069, 1083, 1104, 1111, 1117, 1134, 1136, 1162, 1166, 1174, 1188, 1190, 1210, 1222, 1239, 1245, 1267, 1277, 1288, 1290, 1299, 1308, 1309, 1318, 1334, 1341, 1345, 1348, 1352, 1354, 1360, 1367, 1375, 1379, 1386, 1389, 1402, 1407, 1410, 1464, 1482, 1488, 1488, 1494, 1494, 1499, 1500, 1510, 1515, 1568, 3010, 3015, 3019, 3024, 3029, 3032, 3044, 3051, 3053, 3062, 3064, 3070, 3072, 3074, 3076, 3082, 3083, 3084, 3096, 3115, 3123, 3136, 3140, 3467, 3486, 3630
Zero-point energy: 1087.7 kJ/mol
Entropy at 298.15 K (vibrations below 60 cm^-1 counted as 60): 620.3 J/(mol K)
Rotational constants (GHz): 0.511, 0.132, 0.127

48
C14H26N2O4S2
N -2.609 -2.891 3.423
S -2.979 -1.386 2.923
O -4.226 -1.052 3.534
O -1.872 -0.484 3.063
C -3.298 -1.619 1.189
C -3.722 -0.312 0.518
C -3.797 -0.740 -0.944
C -2.538 -1.589 -1.140
C -2.246 -2.242 0.233
S -0.498 -2.127 0.607
O 0.200 -2.581 -0.555
O -0.278 -2.814 1.851
N -0.222 -0.525 0.742
C 1.115 -0.037 0.337
C 1.231 0.229 -1.178
C 1.481 1.738 -1.321
C 2.252 2.152 -2.571
C 3.726 1.759 -2.512
C 4.374 2.277 -1.232
C 3.653 1.722 -0.009
C 2.176 2.114 -0.004
C 1.368 1.319 1.017
H -1.624 -3.104 3.304
H -2.986 -3.063 4.344
H -4.151 -2.301 1.199
H -4.659 0.065 0.921
H -2.947 0.442 0.659
H -3.835 0.103 -1.631
H -4.694 -1.340 -1.102
H -1.701 -0.945 -1.407
H -2.634 -2.340 -1.920
H -2.371 -3.325 0.211
H -0.505 -0.227 1.673
H 1.874 -0.756 0.647
H 0.333 -0.091 -1.702
H 2.057 -0.350 -1.590
H 0.509 2.240 -1.331
H 1.779 1.724 -3.457
H 2.189 3.239 -2.677
H 3.828 0.672 -2.547
H 4.244 2.150 -3.388
H 4.327 3.370 -1.218
H 5.430 2.004 -1.204
H 4.123 2.073 0.912
H 3.748 0.632 -0.011
H 2.103 3.189 0.179
H 0.409 1.815 1.185
H 1.865 1.211 1.982

## NS(=O)(=O)[C@H]1CCC[C@@H]1[N+](=O)[O-], C5H10N2O4S

Frequencies (harmonic, cm-1): 33, 42, 65, 133, 159, 205, 218, 255, 307, 312, 347, 414, 447, 518, 524, 574, 619, 627, 710, 753, 780, 873, 895, 925, 934, 936, 978, 986, 1053, 1079, 1106, 1126, 1163, 1190, 1201, 1256, 1266, 1293, 1315, 1339, 1354, 1358, 1373, 1410, 1414, 1496, 1500, 1516, 1592, 1614, 3057, 3064, 3076, 3119, 3122, 3128, 3133, 3141, 3538, 3652
Zero-point energy: 452.3 kJ/mol
Entropy at 298.15 K (vibrations below 60 cm^-1 counted as 60): 449.7 J/(mol K)
Rotational constants (GHz): 1.166, 0.748, 0.568

22
C5H10N2O4S
N -1.447 -0.312 -2.291
S -0.299 0.762 -1.817
O 0.667 0.913 -2.856
O -0.986 1.890 -1.268
C 0.486 -0.109 -0.485
C 1.555 0.776 0.197
C 0.985 1.071 1.587
C 0.209 -0.199 1.924
C -0.522 -0.471 0.611
N -0.978 -1.894 0.533
O -0.153 -2.744 0.236
O -2.143 -2.113 0.821
H -1.217 -0.760 -3.166
H -2.368 0.103 -2.288
H 0.912 -1.008 -0.923
H 1.772 1.674 -0.376
H 2.478 0.205 0.278
H 0.301 1.918 1.536
H 1.756 1.299 2.319
H 0.898 -1.022 2.123
H -0.477 -0.101 2.762
H -1.429 0.123 0.545

## NS(=O)(=O)[C@H]1CCC[C@H]2[C@H](OCS[C@H]2CO)[C@H]1F, C10H18FNO4S2

Frequencies (harmonic, cm-1): 38, 51, 74, 92, 118, 121, 137, 162, 175, 188, 207, 225, 242, 253, 278, 303, 318, 328, 339, 375, 388, 433, 437, 456, 484, 498, 540, 578, 616, 638, 662, 685, 716, 740, 744, 839, 869, 878, 911, 940, 950, 958, 974, 995, 1030, 1057, 1082, 1084, 1088, 1102, 1118, 1124, 1142, 1168, 1173, 1180, 1202, 1216, 1247, 1257, 1275, 1284, 1294, 1304, 1327, 1340, 1345, 1352, 1364, 1366, 1391, 1399, 1400, 1405, 1408, 1417, 1430, 1438, 1482, 1495, 1499, 1512, 1515, 1594, 2979, 3013, 3018, 3021, 3030, 3046, 3051, 3063, 3072, 3087, 3090, 3093, 3096, 3116, 3144, 3546, 3660, 3811
Zero-point energy: 776.3 kJ/mol
Entropy at 298.15 K (vibrations below 60 cm^-1 counted as 60): 566.9 J/(mol K)
Rotational constants (GHz): 0.784, 0.196, 0.181

36
C10H18FNO4S2
N 2.712 -0.011 -3.459
S 1.127 -0.441 -3.483
O 0.398 0.623 -4.101
O 1.054 -1.781 -3.972
C 0.660 -0.487 -1.757
C 1.463 -1.564 -1.029
C 1.345 -1.554 0.498
C -0.023 -1.168 1.064
C -0.185 0.344 1.237
C -0.386 1.114 -0.071
O -1.611 0.799 -0.717
C -2.738 1.215 0.009
S -2.941 0.292 1.549
C -1.306 0.749 2.204
C -1.172 0.179 3.608
O -1.987 0.866 4.537
C 0.678 0.907 -1.147
F 1.919 1.187 -0.589
H 3.295 -0.726 -3.867
H 2.857 0.900 -3.869
H -0.391 -0.776 -1.831
H 1.129 -2.524 -1.419
H 2.515 -1.460 -1.294
H 1.605 -2.554 0.846
H 2.094 -0.879 0.915
H -0.127 -1.635 2.044
H -0.835 -1.568 0.453
H 0.743 0.733 1.673
H -0.381 2.185 0.174
H -3.611 1.026 -0.608
H -2.666 2.282 0.241
H -1.296 1.839 2.305
H -0.145 0.313 3.948
H -1.395 -0.891 3.613
H -2.895 0.821 4.225
H 0.493 1.644 -1.928